Proton affinities (calculated, isolated molecules, 298.15 K, from a machine-learned potential, ±2 kJ/mol)

CC(C)(C)C1CC(F)CCC1=O

ion formed: atom | proton affinity (kJ/mol)
- CC(C)(C)C1CC(F)CCC1=[OH+]: O | 838.3

CC(C)(C)C1CC(O)CCC1=O

- CC(C)(C)C1CC(O)CCC1=[OH+]: O | 860.3
- CC(C)(C)C1CC([OH2+])CCC1=O: O | 794.5

CC(C)(C)C1CC([N+](=O)[O-])CCC1=O

- CC(C)(C)C1CC([N+](=O)[O-])CCC1=[OH+]: O | 839.8

CC(C)(C)C1CC(c2ccccc2)CCC1=O

- CC(C)(C)C1CC(c2ccccc2)CCC1=[OH+]: O | 859.9

CC(C)(C)C1CCC(=O)C(Br)C1

- CC(C)(C)C1CCC(=[OH+])C(Br)C1: O | 825.6

CC(C)(C)C1CCC(=O)C(C#N)C1

- CC(C)(C)C1CCC(=O)C(C#[NH+])C1: N | 814.0
- CC(C)(C)C1CCC(=[OH+])C(C#N)C1: O | 812.1

CC(C)(C)C1CCC(=O)C(C(=O)O)C1

- CC(C)(C)C1CCC(=[OH+])C(C(=O)O)C1: O | 881.1

CC(C)(C)C1CCC(=O)C(C(F)(F)F)C1

- CC(C)(C)C1CCC(=[OH+])C(C(F)(F)F)C1: O | 821.9